## Geometry, computed (gas phase, Å, at the energy minimum)

22
C6H10NO4P
N 0.1638 -0.7020 -0.9455
H -4.2647 0.8853 0.4768
H 2.6840 -2.6371 1.6799
P -2.1514 0.8604 -0.6925
O 1.9696 -0.4810 1.5034
H -4.0025 -0.6682 -0.3042
H -3.1832 -0.2994 1.2306
H 3.8475 -0.3836 -0.8197
C 2.7844 -0.6083 -0.7619
C -3.5212 0.1144 0.2811
H 2.5434 -1.3820 -1.4856
H -2.0685 2.5629 0.9897
H -0.9872 1.2292 1.4483
C -1.3322 1.8484 0.6220
C -1.0944 -0.6254 -0.7375
H -1.5588 -1.6023 -0.6355
H -0.4910 2.3942 0.2059
O 2.5712 1.7281 -1.2472
O 2.8816 -2.3922 0.7671
O 0.6871 0.6072 -1.1324
C 2.0464 0.6701 -1.0630
C 2.4761 -1.1187 0.6205
SMILES: CP(C)/C=N\OC(=O)CC(=O)O